Enthalpies of isomers (calculated, isolated molecules, 298.15 K)

C10H14O (±0.2 kcal/mol)

isomer	enthalpy above the lowest of these (kcal/mol)
C#C[C@H]1C[C@H](CC)CCC1=O	0.0
C#C[C@H]1C[C@@H](CC)CCC1=O	1.0

C14H18NO2P (±0.8 kcal/mol)

isomer	enthalpy above the lowest of these (kcal/mol)
C[C@H](Cc1ccc(C#N)cc1)OC(=O)CP(C)C	0.0
C[C@H](CP(C)C)OC(=O)Cc1ccc(C#N)cc1	3.9
CP(C)[C@H]1CCC=C[C@@H]1c1ccc([N+](=O)[O-])cc1	76.6

C9H13NO2S (±0.6 kcal/mol)

isomer	enthalpy above the lowest of these (kcal/mol)
CSC(O)(O)Cc1ccc(N)cc1	0.0
CO[C@](O)(CS)c1ccc(N)cc1	6.3
COc1ccc([C@](N)(O)CS)cc1	11.6
C[S@](=O)C[C@H](O)c1ccc(N)cc1	19.4
C[S@](=O)C[C@@H](N)Oc1ccccc1	28.0
C[S@](=O)[C@@H](N)COc1ccccc1	32.5